## Computed bond dissociation enthalpies of CN(C)C1CCN(CN)C1 (isolated molecules, 298.15 K, ±2 kJ/mol)

bond	radicals formed	bond dissociation enthalpy (kJ/mol)
N-H	CN(C)C1CCN(C[NH])C1 + [H]	422
C-H	CN(C)C1[CH]CN(CN)C1 + [H]	413
C-H	[CH2]N(C)C1CCN(CN)C1 + [H]	390
C-H	CN(C)C1CCN([CH]N)C1 + [H]	385
C-H	CN(C)C1[CH]N(CN)CC1 + [H]	382
C-H	CN(C)[C]1CCN(CN)C1 + [H]	382
C-H	CN(C)C1C[CH]N(CN)C1 + [H]	380
C-N	[CH2]N1CCC(N(C)C)C1 + [NH2]	335
C-N	[CH3] + C[N]C1CCN(CN)C1	327
C-N	C[N]C + NCN1C[CH]CC1	324
C-N	CN(C)C1CC[N]C1 + [CH2]N	309